Acidities, computed (isolated molecules, 298.15 K, machine-learned potential, ±0.02 eV)

NC(=O)CS(=O)(=O)c1cnoc1:

ion formed	atom	deprotonation enthalpy (eV)
NC(=O)[CH-]S(=O)(=O)c1cnoc1	C	14.478
[NH-]C(=O)CS(=O)(=O)c1cnoc1	N	14.743

NC(=O)CSc1ccccc1Cc1ccon1:

ion formed	atom	deprotonation enthalpy (eV)
[NH-]C(=O)CSc1ccccc1Cc1ccon1	N	15.133
NC(=O)[CH-]Sc1ccccc1Cc1ccon1	C	15.176

NC(=O)CSc1ccnc2ccncc12:

ion formed	atom	deprotonation enthalpy (eV)
NC(=O)[CH-]Sc1ccnc2ccncc12	C	14.975
[NH-]C(=O)CSc1ccnc2ccncc12	N	14.980

NC(=O)Cc1nn[nH]n1:

ion formed	atom	deprotonation enthalpy (eV)
NC(=O)Cc1nn[n-]n1	N	13.966
NC(=O)[CH-]c1nn[nH]n1	C	15.284
[NH-]C(=O)Cc1nn[nH]n1	N	15.472

NC(=O)Cn1ccnc1:

ion formed	atom	deprotonation enthalpy (eV)
[NH-]C(=O)Cn1ccnc1	N	15.120
NC(=O)[CH-]n1ccnc1	C	15.532

NC(=O)Cn1ncnn1:

ion formed	atom	deprotonation enthalpy (eV)
[NH-]C(=O)Cn1ncnn1	N	15.053
NC(=O)[CH-]n1ncnn1	C	15.143

NC(=O)N(N)C1CCC1:

ion formed	atom	deprotonation enthalpy (eV)
[NH-]C(=O)N(N)C1CCC1	N	15.516
[NH-]N(C(N)=O)C1CCC1	N	16.138